Deprotonation enthalpies of O=C(Cl)Cc1ccncc1, computed (isolated molecules, 298.15 K, ±0.02 eV):

ion formed	atom	deprotonation enthalpy (eV)
O=C(Cl)[CH-]c1ccncc1	C	14.200